Distorted molecules, calculated positions (Å) and forces (eV/Å, ±0.009). Atoms in the order of the SMILES, hydrogens last

**C=C/C=C/O[C@H](C=C)[Si](C)(C)C**

Energy above the relaxed shape: 0.563 eV

atom x y z Fx Fy Fz
C1 3.917 -1.474 3.401 1.210 -0.469 2.252
C2 3.385 -1.368 2.210 -0.485 0.443 -1.797
C3 2.107 -0.745 1.937 -0.956 0.360 2.937
C4 1.581 -0.632 0.740 -0.723 -0.030 -1.771
O5 0.336 -0.088 0.487 1.009 -0.310 0.556
C6 -0.037 -0.093 -0.892 -1.414 -1.282 1.159
C7 0.642 0.880 -1.676 1.777 2.667 -1.386
C8 1.417 1.904 -1.230 -1.284 -2.442 1.747
Si9 -1.937 0.211 -0.803 -0.319 -1.386 -1.401
C10 -2.582 0.279 -2.596 1.926 -1.071 -0.543
C11 -2.263 1.785 0.031 0.248 0.650 1.698
C12 -2.742 -1.270 0.040 0.903 2.115 2.081
H13 3.438 -1.166 4.333 -0.233 0.116 -0.484
H14 4.900 -1.911 3.590 -0.285 0.061 -0.429
H15 3.931 -1.687 1.323 0.061 -0.098 0.215
H16 1.502 -0.402 2.841 0.853 -0.342 -1.320
H17 2.111 -1.020 -0.135 -0.198 0.229 0.107
H18 0.130 -1.096 -1.309 -0.085 -0.021 0.012
H19 0.501 0.825 -2.758 -0.093 -0.181 0.200
H20 1.902 2.540 -1.888 0.684 1.140 -0.996
H21 1.608 1.954 -0.144 -0.027 0.280 -0.751
H22 -2.344 -0.677 -3.181 -0.305 1.128 0.921
H23 -3.639 0.384 -2.591 -0.948 0.283 -0.142
H24 -2.093 1.089 -3.172 -0.472 -0.212 0.313
H25 -3.316 2.036 0.108 -0.202 -0.080 -0.156
H26 -1.766 2.592 -0.487 0.164 0.294 -0.172
H27 -1.876 1.787 1.084 -0.207 -0.071 -0.880
H28 -3.804 -1.131 0.151 -0.431 0.008 -0.061
H29 -2.534 -2.163 -0.449 0.320 -1.621 -0.866
H30 -2.305 -1.308 1.084 -0.480 -0.155 -1.045

Bond to hydrogen, length, relaxed length, force on H away from its neighbour:
C1–H13 1.092 1.083 -0.278
C1–H14 1.092 1.080 -0.355
C2–H15 1.089 1.085 -0.116
C3–H16 1.141 1.084 -1.602
C4–H17 1.094 1.085 -0.263
C6–H18 1.099 1.099 0.002
C7–H19 1.093 1.086 -0.177
C8–H20 1.036 1.080 1.653
C8–H21 1.104 1.081 -0.731
C10–H22 1.146 1.091 -1.475
C10–H23 1.062 1.091 0.971
C10–H24 1.108 1.091 -0.526
C11–H25 1.085 1.091 0.166
C11–H26 1.080 1.091 0.378
C11–H27 1.122 1.090 -0.898
C12–H28 1.077 1.091 0.420
C12–H29 1.039 1.092 1.865
C12–H30 1.132 1.089 -1.143

**C[S@](=O)C/C(O)=C/CCl**

Energy above the relaxed shape: 4.450 eV

atom x y z Fx Fy Fz
C1 -1.982 -0.694 -0.786 1.612 -6.164 -4.741
S2 -0.804 -2.133 -0.812 -0.120 11.445 -22.957
O3 -0.809 -2.629 0.334 -0.249 -10.811 23.479
C4 0.716 -1.040 -0.881 -1.192 -1.675 0.145
C5 0.753 -0.052 0.181 0.085 -3.351 2.366
O6 0.637 -0.632 1.500 1.696 4.362 -1.676
C7 1.030 1.199 0.003 -0.213 3.909 -0.564
C8 1.019 2.188 1.111 -1.664 -0.837 0.065
Cl9 -0.743 3.255 1.073 2.203 -1.249 -0.004
H10 -1.754 -0.149 -0.081 2.109 5.523 7.139
H11 -2.897 -1.072 -0.753 -3.945 -1.791 0.629
H12 -1.920 -0.242 -1.676 0.557 1.990 -3.349
H13 0.831 -0.760 -1.876 -0.130 1.430 -1.624
H14 1.470 -1.782 -0.811 0.951 -0.834 0.744
H15 0.206 -1.431 1.431 -1.540 -2.876 -0.306
H16 1.138 1.604 -1.018 -0.009 -0.518 0.613
H17 0.964 1.603 2.045 -0.005 0.974 -0.197
H18 1.809 2.912 1.034 -0.146 0.474 0.234

Bond to hydrogen, length, relaxed length, force on H away from its neighbour:
C1–H10 0.920 1.089 9.267
C1–H11 0.991 1.086 4.349
C1–H12 1.000 1.090 3.914
C4–H13 1.040 1.089 1.924
C4–H14 1.060 1.092 1.309
O6–H15 0.910 0.979 3.276
C7–H16 1.104 1.079 -0.758
C8–H17 1.103 1.083 -0.683
C8–H18 1.074 1.085 0.195

**C=CN[C@H](C(=O)O)c1ccc(C#N)cc1**

Energy above the relaxed shape: 0.691 eV

atom x y z Fx Fy Fz
C1 2.504 1.088 -1.239 1.008 2.038 2.442
C2 2.382 1.871 -0.074 -7.825 -6.196 -5.617
N3 1.093 1.896 0.566 1.893 0.750 0.355
C4 -0.119 1.453 -0.059 0.487 0.037 -0.243
C5 -1.278 2.173 0.610 0.043 0.040 0.035
O6 -1.164 2.965 1.506 -0.040 0.024 0.028
O7 -2.454 1.835 0.064 -0.014 -0.007 -0.008
C8 -0.311 -0.054 0.008 0.014 -0.015 0.023
C9 -1.032 -0.711 -0.986 -0.009 0.002 -0.031
C10 -1.225 -2.082 -0.926 0.003 0.006 0.000
C11 -0.689 -2.806 0.140 0.004 -0.013 0.003
C12 -0.880 -4.227 0.205 0.006 0.024 -0.001
N13 -1.035 -5.373 0.256 -0.004 -0.019 0.003
C14 0.038 -2.154 1.137 -0.013 -0.013 0.014
C15 0.225 -0.781 1.067 0.008 0.020 -0.004
H16 3.491 1.074 -1.671 0.044 -0.148 -0.216
H17 1.737 0.496 -1.715 -0.121 0.160 0.290
H18 3.092 2.358 0.331 4.802 3.360 2.852
H19 0.969 2.704 1.153 -0.270 -0.021 0.113
H20 -0.147 1.743 -1.120 -0.033 -0.012 -0.018
H21 -3.134 2.333 0.537 0.023 -0.013 -0.011
H22 -1.445 -0.146 -1.812 0.002 -0.009 0.014
H23 -1.778 -2.596 -1.698 -0.005 0.001 -0.001
H24 0.453 -2.724 1.955 0.001 0.001 -0.010
H25 0.801 -0.266 1.821 -0.004 0.001 -0.013

Bond to hydrogen, length, relaxed length, force on H away from its neighbour:
C1–H16 1.077 1.077 0.129
C1–H17 1.080 1.080 -0.130
C2–H18 0.951 1.082 6.517
N3–H19 1.006 1.006 0.082
C4–H20 1.100 1.100 0.015
O7–H21 0.967 0.967 -0.028
C9–H22 1.083 1.083 -0.016
C10–H23 1.080 1.080 0.003
C14–H24 1.080 1.080 -0.008
C15–H25 1.080 1.080 -0.011

**CN(C)[C@H]1N[C@@H]1OC(F)(F)F**

Energy above the relaxed shape: 6.112 eV

atom x y z Fx Fy Fz
C1 1.540 -0.323 -1.279 -1.617 -0.992 6.394
N2 0.501 -1.230 -0.265 -1.201 1.108 -4.306
C3 -0.114 -2.272 -1.183 0.281 -2.915 1.304
C4 -0.702 -0.453 -0.074 -0.027 4.310 3.451
N5 -1.304 -0.627 1.287 -3.277 -3.529 -1.394
C6 -0.577 0.488 1.235 10.855 -5.884 -1.143
O7 -0.969 1.662 1.439 -5.128 7.145 0.765
C8 -0.445 2.817 0.987 2.609 -4.251 1.288
F9 -1.093 3.866 1.334 0.376 -0.503 -1.051
F10 0.819 2.774 2.100 -1.805 1.241 -3.654
F11 -0.185 2.664 -0.439 0.023 1.509 4.227
H12 1.005 -0.072 -2.114 -1.080 1.255 -1.835
H13 2.261 -1.030 -1.421 1.993 -1.692 -0.905
H14 1.934 0.386 -0.491 -0.703 -0.103 -1.663
H15 0.681 -3.076 -1.399 -1.288 0.998 0.351
H16 -1.063 -2.784 -0.625 2.393 1.082 -1.185
H17 -0.500 -1.936 -2.153 0.154 0.443 0.216
H18 -1.339 0.185 -0.763 0.834 -1.765 0.012
H19 -1.027 -1.588 1.609 0.104 2.134 0.512
H20 0.667 0.353 1.707 -3.494 0.408 -1.381

Bond to hydrogen, length, relaxed length, force on H away from its neighbour:
C1–H12 1.023 1.099 2.371
C1–H13 1.020 1.088 2.708
C1–H14 1.131 1.088 -1.468
C3–H15 1.151 1.089 -1.652
C3–H16 1.214 1.088 -2.871
C3–H17 1.097 1.099 -0.110
C4–H18 1.135 1.089 -1.468
N5–H19 1.051 1.015 -1.768
C6–H20 1.337 1.080 -3.779

**C=C[C@H](CO)OC/C=C/NC(C)=O**

Energy above the relaxed shape: 10.234 eV

atom x y z Fx Fy Fz
C1 -2.368 0.585 -3.458 -4.142 0.440 -0.929
C2 -1.083 0.710 -3.451 2.656 1.233 3.177
C3 -0.415 1.159 -2.145 1.996 -0.157 -0.739
C4 0.432 2.411 -2.238 -7.953 2.530 -6.815
O5 1.029 2.777 -1.195 -2.674 8.602 2.451
O6 0.639 0.245 -1.635 -2.755 -0.015 -2.682
C7 -0.035 -0.948 -1.308 18.677 3.034 7.624
C8 -0.288 -0.625 0.342 1.336 -1.477 -0.773
C9 0.327 -1.182 1.347 6.440 -6.669 -0.431
N10 0.384 -1.121 2.720 -8.401 8.357 -1.968
C11 1.146 -1.658 3.557 6.791 -3.396 4.336
C12 0.861 -1.099 5.163 -1.072 -5.060 -0.685
O13 2.096 -2.483 3.185 -3.581 2.806 2.058
H14 -2.819 0.378 -4.460 -0.055 0.046 1.201
H15 -3.086 0.896 -2.594 1.604 -0.942 -1.548
H16 -0.425 0.640 -4.267 0.408 -0.474 -1.134
H17 -1.143 1.195 -1.382 -0.966 0.340 0.952
H18 0.927 2.362 -3.172 1.565 -0.253 -0.850
H19 -0.404 3.449 -2.637 1.983 -2.932 1.319
H20 1.540 2.149 -0.990 6.610 -7.448 3.281
H21 -0.873 -1.159 -1.310 -14.528 -3.669 -3.374
H22 0.914 -1.682 -1.216 -3.122 0.714 -0.649
H23 -0.709 0.207 0.756 -2.390 2.791 -0.296
H24 1.289 -2.067 1.217 -2.988 2.146 -0.434
H25 -0.392 -0.177 3.081 3.037 -3.825 -0.758
H26 0.027 -2.031 5.502 2.058 2.804 -0.832
H27 0.283 -0.130 5.171 1.229 -0.984 0.266
H28 1.756 -1.395 5.882 -1.762 1.460 -1.769

Bond to hydrogen, length, relaxed length, force on H away from its neighbour:
C1–H14 1.118 1.081 -1.063
C1–H15 1.166 1.081 -2.387
C2–H16 1.051 1.084 1.168
C3–H17 1.055 1.096 1.366
C4–H18 1.058 1.095 1.494
C4–H19 1.391 1.088 -3.757
O5–H20 0.835 0.962 10.450
C7–H21 0.864 1.094 14.992
C7–H22 1.203 1.088 -2.947
C8–H23 1.020 1.085 3.142
C9–H24 1.314 1.082 -3.591
N10–H25 1.274 1.004 -4.898
C12–H26 1.296 1.089 -3.559
C12–H27 1.128 1.087 -1.473
C12–H28 1.186 1.086 -2.767

**C=CC[C@](N)(C#N)Cc1ccc(C#N)cc1**

Energy above the relaxed shape: 2.891 eV

atom x y z Fx Fy Fz
C1 2.444 1.930 -2.825 -0.012 -0.005 0.001
C2 1.854 1.788 -1.639 0.001 -0.008 0.017
C3 0.969 0.634 -1.283 -0.020 0.034 -0.026
C4 -0.496 1.055 -1.080 0.027 0.022 0.078
N5 -0.999 1.593 -2.336 -0.016 -0.047 0.022
C6 -0.561 2.059 0.013 -0.019 -0.032 0.000
N7 -0.641 2.861 0.844 0.032 0.036 -0.007
C8 -1.380 -0.152 -0.707 -0.216 0.322 0.382
C9 -0.969 -0.881 0.541 2.560 -3.502 -5.793
C10 -0.204 -2.046 0.453 0.621 -0.861 -1.291
C11 0.202 -2.723 1.593 0.069 -0.094 0.005
C12 -0.160 -2.232 2.849 0.672 -1.063 1.117
C13 0.258 -2.926 4.034 0.149 -0.224 0.002
N14 0.597 -3.486 4.989 -0.026 0.034 0.014
C15 -0.930 -1.074 2.953 2.740 -4.384 5.086
C16 -1.154 -0.679 1.776 -8.456 12.685 0.988
H17 2.316 1.193 -3.607 0.000 -0.005 -0.008
H18 3.076 2.779 -3.039 0.007 0.012 -0.004
H19 2.000 2.543 -0.874 0.000 -0.010 -0.004
H20 0.977 -0.108 -2.082 0.008 -0.007 0.001
H21 1.322 0.161 -0.366 0.012 -0.010 0.015
H22 -0.391 2.334 -2.665 0.000 -0.007 0.004
H23 -1.924 1.984 -2.214 0.001 0.007 0.001
H24 -1.349 -0.820 -1.567 0.033 -0.074 0.088
H25 -2.408 0.206 -0.608 0.003 -0.003 0.057
H26 0.074 -2.429 -0.520 0.122 -0.184 -0.022
H27 0.792 -3.624 1.519 -0.009 0.012 0.006
H28 -1.210 -0.702 3.928 -0.213 0.334 -0.412
H29 -1.926 0.490 1.891 1.927 -2.976 -0.320

Bond to hydrogen, length, relaxed length, force on H away from its neighbour:
C1–H17 1.082 1.082 0.009
C1–H18 1.080 1.080 0.014
C2–H19 1.085 1.085 -0.010
C3–H20 1.090 1.090 0.004
C3–H21 1.091 1.091 0.021
N5–H22 1.013 1.013 -0.006
N5–H23 1.012 1.012 0.002
C8–H24 1.089 1.089 -0.023
C8–H25 1.093 1.093 0.001
C10–H26 1.082 1.082 0.116
C11–H27 1.080 1.080 -0.015
C15–H28 1.080 1.080 -0.202
C16–H29 1.406 1.081 -3.560

**C=C[C@H](N)C[C@@H](C=C)C(=O)O**

Energy above the relaxed shape: 3.936 eV

atom x y z Fx Fy Fz
C1 -3.236 1.832 0.293 0.011 -0.011 0.012
C2 -2.003 1.759 -0.206 -0.017 -0.043 -0.019
C3 -0.883 0.977 0.417 0.038 0.025 0.045
N4 0.241 1.812 0.844 -0.055 0.000 0.117
C5 -0.382 -0.097 -0.544 0.233 0.502 -0.152
C6 0.790 -0.907 0.010 -4.549 -3.398 1.539
C7 1.001 -2.157 -0.802 0.021 -0.500 -0.195
C8 0.965 -3.388 -0.298 0.015 0.047 0.061
C9 1.978 -0.330 0.220 4.244 11.039 -13.046
O10 2.391 0.621 -0.956 -2.063 -4.135 4.827
O11 2.886 -0.378 0.985 3.772 -2.860 7.240
H12 -4.007 2.419 -0.184 0.003 0.004 0.003
H13 -3.504 1.300 1.197 -0.002 0.000 -0.007
H14 -1.752 2.303 -1.112 0.014 0.007 -0.011
H15 -1.268 0.481 1.313 -0.029 0.007 0.015
H16 0.673 2.256 0.041 0.166 -0.156 -0.030
H17 -0.091 2.549 1.452 -0.052 -0.024 0.008
H18 -1.207 -0.775 -0.768 0.106 -0.113 0.105
H19 -0.074 0.364 -1.486 0.115 -0.032 0.097
H20 0.609 -1.181 1.049 -1.311 -0.892 0.346
H21 1.186 -2.005 -1.860 0.021 0.166 0.089
H22 1.112 -4.254 -0.926 -0.002 0.022 -0.010
H23 0.791 -3.557 0.755 -0.010 -0.025 0.020
H24 3.691 0.135 0.836 -0.667 0.374 -1.053

Bond to hydrogen, length, relaxed length, force on H away from its neighbour:
C1–H12 1.080 1.080 -0.001
C1–H13 1.083 1.083 -0.005
C2–H14 1.086 1.086 0.016
C3–H15 1.094 1.094 0.019
N4–H16 1.014 1.014 0.026
N4–H17 1.011 1.011 0.004
C5–H18 1.091 1.091 -0.031
C5–H19 1.093 1.093 -0.065
C6–H20 1.090 1.090 0.772
C7–H21 1.085 1.085 -0.060
C8–H22 1.080 1.080 -0.012
C8–H23 1.081 1.081 0.025
O11–H24 0.966 0.966 -0.195